Geometry and vibrations of OB(O)c1ccc(-c2ccco2)[nH]1, C8H8BNO3, calculated (isolated molecules, Å, at the energy minimum)

21
C8H8BNO3
O 3.069 3.162 -0.498
B 2.604 1.939 -0.105
O 3.468 1.081 0.511
C 1.155 1.458 -0.314
C 0.044 2.046 -0.903
C -1.036 1.143 -0.820
C -0.564 0.010 -0.176
C -1.232 -1.217 0.178
C -2.493 -1.689 -0.017
C -2.532 -2.986 0.586
C -1.297 -3.204 1.098
O -0.487 -2.135 0.860
N 0.748 0.218 0.117
H 2.399 3.702 -0.917
H 4.345 1.458 0.604
H 0.013 3.027 -1.349
H -2.040 1.289 -1.179
H -3.289 -1.178 -0.527
H -3.366 -3.663 0.629
H -0.851 -4.019 1.634
H 1.341 -0.442 0.589

Frequencies (harmonic, cm-1): 39, 55, 76, 104, 162, 163, 293, 324, 401, 420, 492, 501, 534, 597, 599, 602, 623, 651, 692, 716, 738, 788, 810, 867, 877, 891, 899, 956, 977, 1011, 1028, 1029, 1064, 1097, 1106, 1171, 1198, 1251, 1269, 1314, 1374, 1389, 1410, 1440, 1469, 1500, 1559, 1601, 1668, 3229, 3257, 3261, 3271, 3296, 3656, 3864, 3891
Zero-point energy: 99.4 kcal/mol
Entropy at 298.15 K (vibrations below 60 cm^-1 counted as 60): 441.8 J/(mol K)
Rotational constants (GHz): 2.266, 0.399, 0.340